# Isomers (computed, gas phase, 298.15 K, machine-learned potential, ±3 kJ/mol)

## C11H6BrF3

| isomer | ΔH relative to the lowest isomer listed (kJ/mol) |
| --- | --- |
| FC(F)(F)c1ccc2cccc(Br)c2c1 | 0 |
| FC(F)(F)c1cccc2ccc(Br)cc12 | 5 |

## C8H7ClN2O2

| isomer | ΔH relative to the lowest isomer listed (kJ/mol) |
| --- | --- |
| N=C(Cl)Cc1ccc([N+](=O)[O-])cc1 | 0 |
| O=[N+]([O-])c1ccc([C@@H]2N[C@H]2Cl)cc1 | 89 |